Enthalpies of isomers of C10H9F3OS, calculated (gas phase, 298.15 K, ±1 kJ/mol):

isomer,enthalpy above the lowest of these (kJ/mol)
C[S@](=O)/C=C/c1ccc(C(F)(F)F)cc1,0.0
C[S@](=O)/C=C\c1ccc(C(F)(F)F)cc1,17.1